**Conformers, calculated (gas phase, atoms numbered as in the SMILES, hydrogens last, machine-learned potential, ±0.1 kcal/mol)**

C=C[C@@H](F)O/C=C\c1ccc(OC)cc1

conformer,shape,ΔE (kcal/mol)
1,C1-C2-C3-F4 116°; C2-C3-O5-C6 171°; C3-O5-C6-C7 -176°; C6-C7-C8-C9 180°; C10-C11-O12-C13 180°,0.00
2,C1-C2-C3-F4 115°; C2-C3-O5-C6 171°; C3-O5-C6-C7 178°; C6-C7-C8-C9 2°; C10-C11-O12-C13 -180°,0.01
3,C1-C2-C3-F4 116°; C2-C3-O5-C6 171°; C3-O5-C6-C7 -173°; C6-C7-C8-C9 178°; C10-C11-O12-C13 -1°,0.01
4,C1-C2-C3-F4 116°; C2-C3-O5-C6 172°; C3-O5-C6-C7 -171°; C6-C7-C8-C9 -179°; C10-C11-O12-C13 180°,0.03

C=C[C@@H](F)O/C=C/c1ccccc1

conformer,shape,ΔE (kcal/mol)
1,C1-C2-C3-F4 8°; C2-C3-O5-C6 165°; C3-O5-C6-C7 13°; C6-C7-C8-C9 26°,0.00
2,C1-C2-C3-F4 115°; C2-C3-O5-C6 171°; C3-O5-C6-C7 -170°; C6-C7-C8-C9 20°,0.08
3,C1-C2-C3-F4 6°; C2-C3-O5-C6 168°; C3-O5-C6-C7 -177°; C6-C7-C8-C9 21°,0.39
4,C1-C2-C3-F4 -130°; C2-C3-O5-C6 170°; C3-O5-C6-C7 176°; C6-C7-C8-C9 170°,0.51
5,C1-C2-C3-F4 9°; C2-C3-O5-C6 -55°; C3-O5-C6-C7 159°; C6-C7-C8-C9 155°,0.66

C=C[C@@H](F)O/C=C\c1ccccc1

conformer,shape,ΔE (kcal/mol)
1,C1-C2-C3-F4 116°; C2-C3-O5-C6 171°; C3-O5-C6-C7 -177°; C6-C7-C8-C9 -179°,0.00
2,C1-C2-C3-F4 116°; C2-C3-O5-C6 172°; C3-O5-C6-C7 -173°; C6-C7-C8-C9 2°,0.03
3,C1-C2-C3-F4 -134°; C2-C3-O5-C6 166°; C3-O5-C6-C7 178°; C6-C7-C8-C9 -9°,0.12

C=C[C@@H](N)O/C=C\Br

conformer,shape,ΔE (kcal/mol)
1,C1-C2-C3-N4 -126°; C2-C3-N4-H13 61°; C2-C3-O5-C6 164°; C3-O5-C6-C7 164°,0.00
2,C1-C2-C3-N4 19°; C2-C3-N4-H13 62°; C2-C3-O5-C6 164°; C3-O5-C6-C7 160°,0.04
3,C1-C2-C3-N4 14°; C2-C3-N4-H13 59°; C2-C3-O5-C6 -61°; C3-O5-C6-C7 -164°,0.31
4,C1-C2-C3-N4 124°; C2-C3-N4-H13 58°; C2-C3-O5-C6 68°; C3-O5-C6-C7 169°,0.44
5,C1-C2-C3-N4 117°; C2-C3-N4-H13 -180°; C2-C3-O5-C6 165°; C3-O5-C6-C7 158°,1.40

C=C[C@@H](N)O/C=C\C#N

conformer,shape,ΔE (kcal/mol)
1,C1-C2-C3-N4 -126°; C2-C3-N4-H14 63°; C2-C3-O5-C6 161°; C3-O5-C6-C7 1°,0.00
2,C1-C2-C3-N4 -125°; C2-C3-N4-H14 60°; C2-C3-O5-C6 163°; C3-O5-C6-C7 172°,0.23
3,C1-C2-C3-N4 125°; C2-C3-N4-H14 57°; C2-C3-O5-C6 68°; C3-O5-C6-C7 176°,0.28
4,C1-C2-C3-N4 13°; C2-C3-N4-H14 58°; C2-C3-O5-C6 -59°; C3-O5-C6-C7 -168°,0.38
5,C1-C2-C3-N4 -106°; C2-C3-N4-H14 -179°; C2-C3-O5-C6 77°; C3-O5-C6-C7 -1°,0.43

C=C[C@@H](N)O/C=C/C(F)F

conformer,shape,ΔE (kcal/mol)
1,C1-C2-C3-N4 -117°; C2-C3-N4-H15 59°; C2-C3-O5-C6 83°; C3-O5-C6-C7 -10°; C6-C7-C8-F9 -1°,0.00
2,C1-C2-C3-N4 -127°; C2-C3-N4-H15 178°; C2-C3-O5-C6 165°; C3-O5-C6-C7 -4°; C6-C7-C8-F9 -124°,0.14
3,C1-C2-C3-N4 22°; C2-C3-N4-H15 -179°; C2-C3-O5-C6 80°; C3-O5-C6-C7 -4°; C6-C7-C8-F9 -120°,0.43
4,C1-C2-C3-N4 123°; C2-C3-N4-H15 176°; C2-C3-O5-C6 69°; C3-O5-C6-C7 178°; C6-C7-C8-F9 121°,0.50
5,C1-C2-C3-N4 -128°; C2-C3-N4-H15 60°; C2-C3-O5-C6 162°; C3-O5-C6-C7 162°; C6-C7-C8-F9 122°,0.89